Computed conformers (gas phase, atoms numbered as in the SMILES, hydrogens last, from a machine-learned potential, ±0.1 kcal/mol):

CC(C)/C=C/N(C)COC(F)(F)F:

conformer	shape	relative energy (kcal/mol)
1	C1-C2-C4-C5 -117°; C4-C5-N6-C7 8°; C5-N6-C8-O9 -75°; N6-C8-O9-C10 178°; C8-O9-C10-F11 60°	0.00
2	C1-C2-C4-C5 -119°; C4-C5-N6-C7 6°; C5-N6-C8-O9 -80°; N6-C8-O9-C10 115°; C8-O9-C10-F11 -178°	0.22
3	C1-C2-C4-C5 -117°; C4-C5-N6-C7 6°; C5-N6-C8-O9 -91°; N6-C8-O9-C10 68°; C8-O9-C10-F11 44°	0.23
4	C1-C2-C4-C5 4°; C4-C5-N6-C7 8°; C5-N6-C8-O9 -75°; N6-C8-O9-C10 179°; C8-O9-C10-F11 61°	0.44
5	C1-C2-C4-C5 0°; C4-C5-N6-C7 6°; C5-N6-C8-O9 -90°; N6-C8-O9-C10 70°; C8-O9-C10-F11 165°	0.58

CC(C)/C=C\N(C)COC(F)(F)F:

conformer	shape	relative energy (kcal/mol)
1	C1-C2-C4-C5 -126°; C4-C5-N6-C7 155°; C5-N6-C8-O9 -69°; N6-C8-O9-C10 166°; C8-O9-C10-F11 58°	0.00
2	C1-C2-C4-C5 -110°; C4-C5-N6-C7 -157°; C5-N6-C8-O9 69°; N6-C8-O9-C10 -176°; C8-O9-C10-F11 180°	0.04
3	C1-C2-C4-C5 -99°; C4-C5-N6-C7 -148°; C5-N6-C8-O9 -82°; N6-C8-O9-C10 -172°; C8-O9-C10-F11 -60°	0.29
4	C1-C2-C4-C5 -103°; C4-C5-N6-C7 -3°; C5-N6-C8-O9 79°; N6-C8-O9-C10 174°; C8-O9-C10-F11 58°	0.57
5	C1-C2-C4-C5 94°; C4-C5-N6-C7 8°; C5-N6-C8-O9 -82°; N6-C8-O9-C10 121°; C8-O9-C10-F11 -180°	0.96

CN(C)COC(=O)[C@H](N)[N+](=O)[O-]:

conformer	shape	relative energy (kcal/mol)
1	C1-N2-C4-O5 61°; N2-C4-O5-C6 97°; C4-O5-C6-O7 5°; O5-C6-C8-N9 -131°; C6-C8-N9-H22 -48°	0.00
2	C1-N2-C4-O5 -65°; N2-C4-O5-C6 -170°; C4-O5-C6-O7 -3°; O5-C6-C8-N9 63°; C6-C8-N9-H22 178°	1.61
3	C1-N2-C4-O5 65°; N2-C4-O5-C6 163°; C4-O5-C6-O7 7°; O5-C6-C8-N9 171°; C6-C8-N9-H22 126°	3.03

Sc1cccc(NCCl)c1:

conformer	shape	relative energy (kcal/mol)
1	H11-S1-C2-C3 -165°; C5-C6-N7-C8 175°; C6-N7-C8-Cl9 -69°	0.00
2	H11-S1-C2-C3 177°; C5-C6-N7-C8 171°; C6-N7-C8-Cl9 -68°	0.00
3	H11-S1-C2-C3 -7°; C5-C6-N7-C8 173°; C6-N7-C8-Cl9 -69°	0.01
4	H11-S1-C2-C3 -4°; C5-C6-N7-C8 -10°; C6-N7-C8-Cl9 -68°	0.02

FC(F)(F)CCCCCC(F)(F)F:

conformer	shape	relative energy (kcal/mol)
1	F1-C2-C5-C6 61°; C2-C5-C6-C7 -180°; C5-C6-C7-C8 -175°; C6-C7-C8-C9 -65°; C7-C8-C9-C10 -176°	0.00
2	F1-C2-C5-C6 180°; C2-C5-C6-C7 175°; C5-C6-C7-C8 60°; C6-C7-C8-C9 60°; C7-C8-C9-C10 175°	0.31
3	F1-C2-C5-C6 -60°; C2-C5-C6-C7 175°; C5-C6-C7-C8 64°; C6-C7-C8-C9 168°; C7-C8-C9-C10 68°	0.83
4	F1-C2-C5-C6 51°; C2-C5-C6-C7 64°; C5-C6-C7-C8 55°; C6-C7-C8-C9 60°; C7-C8-C9-C10 177°	1.02
5	F1-C2-C5-C6 -70°; C2-C5-C6-C7 68°; C5-C6-C7-C8 177°; C6-C7-C8-C9 -67°; C7-C8-C9-C10 -175°	1.12

C=C[C@H](c1ccccc1)[S@](C)=O:

conformer	shape	relative energy (kcal/mol)
1	C1-C2-C3-C4 -127°; C2-C3-C4-C5 -56°; C2-C3-S10-C11 175°	0.00
2	C1-C2-C3-C4 -7°; C2-C3-C4-C5 -62°; C2-C3-S10-C11 -179°	0.47
3	C1-C2-C3-C4 -154°; C2-C3-C4-C5 -21°; C2-C3-S10-C11 58°	0.78
4	C1-C2-C3-C4 -22°; C2-C3-C4-C5 144°; C2-C3-S10-C11 63°	0.98
5	C1-C2-C3-C4 -128°; C2-C3-C4-C5 130°; C2-C3-S10-C11 -67°	1.30